# Computed bond strengths (isolated molecules, 298.15 K, some bonds left out, machine-learned potential, ±2 kJ/mol)

## CC(C)(C)C(O)C=CC(=O)S(C)(=O)=O

bond: radicals formed, bond dissociation enthalpy (kJ/mol)
C-C: [CH3] + C[C](C)C(O)C=CC(=O)S(C)(=O)=O, 362.3
C-C: C[C](C)C + CS(=O)(=O)C(=O)C=C[CH]O, 241.4
C-O: CC(C)(C)[CH]C=CC(=O)S(C)(=O)=O + [OH], 335.3
C-C: CC(C)(C)[CH]O + [CH]=CC(=O)S(C)(=O)=O, 418.9
C-S: CC(C)(C)C(O)C=C[C]=O + C[S](=O)=O, 250.0
C-H: [CH2]C(C)(C)C(O)C=CC(=O)S(C)(=O)=O + [H], 424.0
C-H: CC(C)(C)[C](O)C=CC(=O)S(C)(=O)=O + [H], 287.6
O-H: CC(C)(C)C([O])C=CC(=O)S(C)(=O)=O + [H], 444.4
C-H: CC(C)(C)C(O)[C]=CC(=O)S(C)(=O)=O + [H], 449.9
C-H: CC(C)(C)C(O)C=[C]C(=O)S(C)(=O)=O + [H], 443.2
C-H: [CH2]S(=O)(=O)C(=O)C=CC(O)C(C)(C)C + [H], 440.6

## CC(C)(C)C(O)C=CC(=O)[N+](=O)[O-]

C-C: [CH3] + C[C](C)C(O)C=CC(=O)[N+](=O)[O-], 362.6
C-C: C[C](C)C + O=C(C=C[CH]O)[N+](=O)[O-], 262.7
C-O: CC(C)(C)[CH]C=CC(=O)[N+](=O)[O-] + [OH], 330.1
C-C: CC(C)(C)[CH]O + [CH]=CC(=O)[N+](=O)[O-], 422.6
C-H: [CH2]C(C)(C)C(O)C=CC(=O)[N+](=O)[O-] + [H], 428.6
C-H: CC(C)(C)[C](O)C=CC(=O)[N+](=O)[O-] + [H], 284.0
O-H: CC(C)(C)C([O])C=CC(=O)[N+](=O)[O-] + [H], 445.9
C-H: CC(C)(C)C(O)[C]=CC(=O)[N+](=O)[O-] + [H], 453.6
C-H: CC(C)(C)C(O)C=[C]C(=O)[N+](=O)[O-] + [H], 456.7
C-N: CC(C)(C)C(O)C=C[C]=O + O=[N+][O-], 212.6

## CC(C)C(=O)C=CC(O)B(O)O

C-C: [CH3] + C[CH]C(=O)C=CC(O)B(O)O, 337.7
C-C: C[CH]C + O=[C]C=CC(O)B(O)O, 349.9
C-C: CC(C)[C]=O + [CH]=CC(O)B(O)O, 417.7
C-C: [CH]=CC(=O)C(C)C + O[CH]B(O)O, 381.7
C-O: CC(C)C(=O)C=C[CH]B(O)O + [OH], 326.5
C-B: CC(C)C(=O)C=C[CH]O + O[B]O, 310.7
B-O: CC(C)C(=O)C=CC(O)[B]O + [OH], 647.8
C-H: [CH2]C(C)C(=O)C=CC(O)B(O)O + [H], 428.4
C-H: C[C](C)C(=O)C=CC(O)B(O)O + [H], 366.7
C-H: CC(C)C(=O)[C]=CC(O)B(O)O + [H], 454.2
C-H: CC(C)C(=O)C=[C]C(O)B(O)O + [H], 452.4
C-H: CC(C)C(=O)C=C[C](O)B(O)O + [H], 309.5
O-H: CC(C)C(=O)C=CC([O])B(O)O + [H], 426.6
O-H: CC(C)C(=O)C=CC(O)B([O])O + [H], 501.5

## CC(O)C=CC(=O)C#N

C-C: [CH3] + N#CC(=O)C=C[CH]O, 251.4
C-O: C[CH]C=CC(=O)C#N + [OH], 319.1
C-C: C[CH]O + [CH]=CC(=O)C#N, 418.3
C-C: [CH]=CC(C)O + N#C[C]=O, 425.8
C-C: CC(O)C=C[C]=O + [C]#N, 448.0
C-H: [CH2]C(O)C=CC(=O)C#N + [H], 429.2
C-H: C[C](O)C=CC(=O)C#N + [H], 272.9
O-H: CC([O])C=CC(=O)C#N + [H], 448.7
C-H: CC(O)[C]=CC(=O)C#N + [H], 462.2
C-H: CC(O)C=[C]C(=O)C#N + [H], 464.7